Isomers, computed (isolated molecules, 298.15 K)

C7H14BNO2 (±0.9 kJ/mol)

isomer,ΔH relative to the lowest isomer listed (kJ/mol)
C=CC/C=C\N(C)CB(O)O,11.1
C=CC/C=C/N(C)CB(O)O,0.0

C15H14F2 (±3 kJ/mol)

isomer,ΔH relative to the lowest isomer listed (kJ/mol)
Cc1ccc(C[C@H](F)c2ccc(F)cc2)cc1,18.4
Cc1ccc(C(F)F)cc1Cc1ccccc1,0.0

C11H9ClN4O3 (±3 kJ/mol)

isomer,ΔH relative to the lowest isomer listed (kJ/mol)
ONc1cc(COc2ncc[nH]2)c(Cl)c2nocc12,74.2
O=[N+]([O-])c1c(Cl)ncnc1CNc1ccc(O)cc1,40.4
CC(=O)[C@](Cl)(C#Cc1[nH]ncc1OC#N)CC(N)=O,0.0

C12H16N6O2S2 (±1.3 kJ/mol)

isomer,ΔH relative to the lowest isomer listed (kJ/mol)
C#CN[C@H](c1nc2c(nc1SC)NCO2)N(C)CS/C=N/O,3.5
C#CN[C@H](c1nc2c(nc1SC)NCO2)N(C)CS/C=N\O,0.0